# Geometry, calculated (gas phase, Å, at the energy minimum)

## COC(=O)c1nc(/C=N\O)c(C)nc1C(=O)O, C9H9N3O5

Rotational constants (GHz): 0.615, 0.395, 0.254

26
COC(=O)c1nc(/C=N\O)c(C)nc1C(=O)O C9H9N3O5
C 3.4301 -2.4502 -0.3868
O 2.1426 -1.8167 -0.4715
C 1.9970 -0.7741 0.3376
O 2.7706 -0.4136 1.1806
C 0.6699 -0.1037 0.1085
N -0.2834 -0.3651 1.0026
C -1.4787 0.2196 0.8580
C -2.5166 -0.0638 1.8426
N -2.4639 -0.8159 2.8936
O -1.3085 -1.4633 3.1775
C -1.7324 1.0942 -0.2276
C -3.0613 1.7486 -0.4412
N -0.7675 1.3548 -1.0982
C 0.4265 0.7725 -0.9385
C 1.4854 1.1374 -1.9371
O 2.6098 0.7245 -1.8688
O 1.0661 1.9639 -2.8950
H 3.5971 -2.8263 0.6183
H 4.2020 -1.7306 -0.6446
H 3.3993 -3.2602 -1.1046
H -3.4796 0.4064 1.7118
H -0.6452 -1.2407 2.4879
H -3.8477 1.0040 -0.5588
H -3.0162 2.3591 -1.3374
H -3.3269 2.3814 0.4048
H 0.1314 2.1578 -2.7136

## COc1cccc(Br)n1, C6H6BrNO

Rotational constants (GHz): 2.038, 0.702, 0.524

15
COc1cccc(Br)n1 C6H6BrNO
C 0.3833 2.2441 1.3933
O -0.4373 1.0777 1.4551
C -0.2619 0.1762 0.4783
C -1.0599 -0.9738 0.5208
C -0.8868 -1.9067 -0.4791
C 0.0584 -1.6853 -1.4841
C 0.7789 -0.5103 -1.4067
Br 2.0806 -0.1406 -2.7320
N 0.6399 0.4099 -0.4619
H 0.1034 2.8344 2.2586
H 1.4363 1.9760 1.4354
H 0.1969 2.7963 0.4753
H -1.7755 -1.0998 1.3179
H -1.4802 -2.8099 -0.4872
H 0.2239 -2.3884 -2.2837

## N#CC(C#N)NC(=O)c1ccccc1, C10H7N3O

Rotational constants (GHz): 1.482, 0.349, 0.322

21
N#CC(C#N)NC(=O)c1ccccc1 C10H7N3O
N -1.3945 4.6438 -0.4994
C -0.6457 3.8094 -0.7769
C 0.2929 2.7263 -1.1150
C 0.4979 2.6668 -2.5761
N 0.6497 2.5832 -3.7183
N -0.1517 1.4695 -0.5730
C 0.7805 0.6456 0.0231
O 1.9303 1.0051 0.1780
C 0.2753 -0.6815 0.4672
C 1.2129 -1.6993 0.6358
C 0.8012 -2.9583 1.0489
C -0.5443 -3.2009 1.3092
C -1.4793 -2.1831 1.1577
C -1.0722 -0.9237 0.7341
H 1.2596 2.9302 -0.6477
H -1.0068 1.0749 -0.9244
H 2.2531 -1.4846 0.4384
H 1.5278 -3.7481 1.1723
H -0.8632 -4.1803 1.6359
H -2.5213 -2.3653 1.3764
H -1.8024 -0.1296 0.6541

## Cc1cc(Br)cc(CO)n1, C7H8BrNO

Rotational constants (GHz): 1.653, 0.495, 0.383

18
Cc1cc(Br)cc(CO)n1 C7H8BrNO
C -2.0754 -1.6233 0.0324
C -0.7218 -0.9892 -0.0497
C 0.4182 -1.7349 -0.3200
C 1.6361 -1.0682 -0.3886
Br 3.2092 -2.0382 -0.7508
C 1.6991 0.2959 -0.1902
C 0.5007 0.9580 0.0761
C 0.4734 2.4513 0.3034
O -0.8107 2.9130 0.6203
N -0.6719 0.3385 0.1443
H -2.7092 -1.2466 -0.7695
H -2.0134 -2.7055 -0.0485
H -2.5505 -1.3622 0.9759
H 0.3604 -2.8020 -0.4711
H 2.6356 0.8320 -0.2371
H 1.1660 2.6966 1.1133
H 0.8396 2.9481 -0.6005
H -1.3854 2.1369 0.5603